Computed electron affinities of radicals (isolated molecules, 298.15 K, ±2 kJ/mol):

radical: anion | electron affinity (kJ/mol)
- C=CCC1CN1[CH]C#N: C=CCC1CN1[CH-]C#N | 127